Proton affinities, computed (isolated molecules, 298.15 K, ±0.5 kcal/mol):

NC(=O)CNC(=O)NCS:

ion formed: atom; proton affinity (kcal/mol)
- NC(=O)CNC(=[OH+])NCS: O; 226.4

C=CCC(C)(C)C=O:

- C=CCC(C)(C)C=[OH+]: O; 192.6

C=COC(C#N)C=CC#N:

- C=COC(C#N)C=CC#[NH+]: N; 187.1
- C=COC(C#[NH+])C=CC#N: N; 184.3
- C=C[OH+]C(C#N)C=CC#N: O; 172.6

CCC1CN1CCl:

- CCC1C[NH+]1CCl: N; 217.3

CC(=O)NCP(C)(C)=O:

- CC(=O)NCP(C)(C)=[OH+]: O; 228.4

CCC=NCC(=O)OC:

- CCC=[NH+]CC(=O)OC: N; 226.8
- CCC=NCC(=[OH+])OC: O; 213.2